Cube of single atoms of S and Zn, Zn9S10, calculated

Start (Å):
S 0.03 0.01 0.03
Zn 2.34 -0.03 0.08
S 4.52 -0.07 -0.06
Zn 4.72 1.89 0.09
S 4.79 4.23 -0.04
Zn 2.95 4.70 0.00
S 0.71 4.83 -0.05
Zn 0.03 3.19 -0.01
S -0.13 0.08 3.44
Zn 3.33 -0.01 4.71
S 4.69 0.78 4.72
Zn 4.74 3.06 4.70
S 4.27 4.77 4.79
Zn 1.95 4.83 4.72
S 0.01 4.53 4.74
Zn 0.02 2.27 4.72
S 4.74 -0.01 2.37
Zn 4.83 4.71 2.45
S 0.10 4.76 2.43

Relaxed: Zn9S10
Energy released: 2291 kJ/mol, ±2%

---

Spring of single atoms of Na, Na24

Start (Å):
Na (3.26, 2.35, 0.47); Na (0.98, 3.78, 1.15); Na (-1.48, 3.76, 1.62); Na (-3.39, 2.17, 2.14); Na (-3.98, -0.22, 2.71); Na (-3.04, -2.68, 3.29); Na (-0.73, -3.98, 3.75); Na (1.71, -3.59, 4.40); Na (3.50, -1.80, 4.85); Na (3.94, 0.79, 5.44); Na (2.65, 3.03, 6.05); Na (0.61, 3.98, 6.42); Na (-2.10, 3.52, 7.12); Na (-3.75, 1.48, 7.59); Na (-3.85, -1.03, 8.18); Na (-2.38, -3.17, 8.71); Na (-0.01, -4.17, 9.33); Na (2.32, -3.25, 9.85); Na (3.80, -1.32, 10.40); Na (3.78, 1.43, 10.95); Na (2.17, 3.45, 11.44); Na (-0.27, 3.93, 11.93); Na (-2.63, 2.95, 12.44); Na (-4.01, 0.90, 12.96)

Relaxed: Na24
Energy released: 1331 kJ/mol, ±2%

Heated to 2200 K, 1.5 ps at each temperature: 2 Na6, 4 Na2 and 4 Na